Distorted molecules: calculated positions (Å) and forces (eV/Å, ±0.009); atoms in the order of the SMILES, hydrogens last

C=C/C=C(\C(=O)C#CC)c1ccc(Cl)cc1:

Energy above the relaxed shape: 5.433 eV

| atom | x (Å) | y (Å) | z (Å) | Fx (eV/Å) | Fy (eV/Å) | Fz (eV/Å) |
| --- | --- | --- | --- | --- | --- | --- |
| C1 | -0.619 | -4.053 | -2.408 | -0.609 | -5.474 | -2.542 |
| C2 | -0.280 | -2.811 | -2.349 | 2.341 | 2.477 | -3.497 |
| C3 | -0.340 | -2.229 | -1.092 | 2.605 | 10.092 | -2.732 |
| C4 | -0.140 | -0.795 | -0.769 | 2.980 | -3.707 | -2.511 |
| C5 | 0.601 | 0.126 | -1.745 | -0.628 | -4.150 | -3.496 |
| O6 | 0.973 | -0.270 | -2.910 | -0.891 | 1.319 | 3.237 |
| C7 | 0.820 | 1.417 | -1.318 | -1.559 | -7.980 | -3.283 |
| C8 | 1.042 | 2.438 | -0.911 | 3.093 | 12.970 | 4.398 |
| C9 | 1.390 | 3.884 | -0.414 | -5.379 | -1.428 | -3.422 |
| C10 | -0.161 | -0.278 | 0.620 | -7.100 | 0.096 | -7.719 |
| C11 | -1.388 | 0.352 | 0.709 | 0.122 | 1.755 | 8.451 |
| C12 | -1.657 | 0.841 | 2.225 | -4.964 | -0.549 | -8.287 |
| C13 | -0.756 | 0.658 | 3.100 | 2.362 | 1.404 | 4.547 |
| Cl14 | -1.082 | 1.490 | 4.726 | 0.615 | -1.135 | -1.203 |
| C15 | 0.456 | 0.118 | 2.788 | 1.887 | -0.884 | 2.260 |
| C16 | 0.692 | -0.447 | 1.546 | 5.986 | -0.308 | 5.300 |
| H17 | -0.953 | -4.673 | -1.558 | 0.083 | 0.588 | -0.466 |
| H18 | -0.485 | -4.622 | -3.419 | -0.433 | 0.952 | 2.052 |
| H19 | 0.216 | -2.336 | -3.356 | -1.555 | -0.737 | 3.132 |
| H20 | -0.685 | -2.643 | -0.314 | -2.562 | -4.047 | 5.414 |
| H21 | 0.649 | 4.680 | -0.961 | 2.152 | -1.972 | 0.746 |
| H22 | 2.377 | 4.111 | -0.498 | 2.602 | 0.635 | -0.318 |
| H23 | 1.003 | 3.937 | 0.536 | -0.244 | 0.117 | 2.525 |
| H24 | -2.271 | 0.467 | 0.161 | -0.407 | -0.187 | -1.602 |
| H25 | -2.674 | 1.178 | 2.434 | 0.505 | 0.227 | -0.009 |
| H26 | 1.133 | 0.078 | 3.666 | 0.034 | -0.214 | -1.122 |
| H27 | 1.701 | -0.876 | 1.349 | -1.034 | 0.139 | 0.150 |

Bond to hydrogen, length, relaxed length, force on H away from its neighbour:
C1–H17 1.104 1.083 -0.714
C1–H18 1.168 1.081 -2.290
C2–H19 1.219 1.077 -3.508
C3–H20 0.946 1.087 7.155
C9–H21 1.217 1.088 -2.935
C9–H22 1.016 1.088 2.695
C9–H23 1.027 1.088 2.433
C11–H24 1.046 1.081 1.163
C12–H25 1.092 1.080 -0.402
C15–H26 1.109 1.080 -0.859
C16–H27 1.114 1.082 -1.017

CC(=O)/C=C/C(=O)OCCC(=O)O:

Energy above the relaxed shape: 1.139 eV

| atom | x (Å) | y (Å) | z (Å) | Fx (eV/Å) | Fy (eV/Å) | Fz (eV/Å) |
| --- | --- | --- | --- | --- | --- | --- |
| C1 | 0.573 | 1.747 | -3.690 | -0.008 | 0.008 | 0.004 |
| C2 | 1.245 | 2.468 | -2.551 | -0.029 | 0.052 | -0.152 |
| O3 | 1.757 | 3.560 | -2.699 | -0.009 | -0.054 | 0.066 |
| C4 | 1.279 | 1.829 | -1.212 | 0.064 | 0.025 | 0.164 |
| C5 | 0.777 | 0.619 | -0.948 | -0.219 | -0.620 | 0.177 |
| C6 | 0.867 | 0.048 | 0.417 | -0.751 | -1.396 | 0.074 |
| O7 | 1.359 | 0.595 | 1.371 | -0.839 | -1.431 | -1.020 |
| O8 | 0.215 | -1.426 | 0.451 | 2.289 | 6.488 | -2.529 |
| C9 | 0.374 | -1.847 | 1.716 | -0.712 | -2.502 | 1.771 |
| C10 | -0.734 | -1.365 | 2.623 | 0.021 | -0.042 | 0.270 |
| C11 | -2.092 | -1.789 | 2.132 | 0.143 | -0.094 | -0.059 |
| O12 | -2.309 | -2.686 | 1.362 | -0.060 | 0.018 | 0.062 |
| O13 | -3.071 | -1.053 | 2.691 | -0.086 | 0.061 | 0.024 |
| H14 | 0.643 | 2.358 | -4.584 | 0.003 | -0.012 | 0.027 |
| H15 | 1.049 | 0.782 | -3.867 | 0.004 | 0.001 | 0.000 |
| H16 | -0.474 | 1.559 | -3.455 | 0.008 | -0.001 | -0.004 |
| H17 | 1.754 | 2.402 | -0.426 | 0.015 | 0.028 | -0.021 |
| H18 | 0.296 | 0.009 | -1.699 | -0.014 | -0.036 | 0.014 |
| H19 | 0.250 | -2.898 | 1.480 | 0.126 | -0.714 | 1.263 |
| H20 | 1.344 | -1.666 | 2.174 | 0.140 | 0.159 | -0.179 |
| H21 | -0.703 | -0.285 | 2.746 | -0.051 | 0.034 | -0.007 |
| H22 | -0.603 | -1.798 | 3.617 | -0.037 | 0.036 | 0.058 |
| H23 | -3.904 | -1.410 | 2.359 | 0.002 | -0.008 | -0.007 |

Bond to hydrogen, length, relaxed length, force on H away from its neighbour:
C1–H14 1.085 1.085 -0.029
C1–H15 1.090 1.090 0.001
C1–H16 1.089 1.089 -0.008
C4–H17 1.082 1.082 0.006
C5–H18 1.080 1.080 0.017
C9–H19 1.084 1.084 0.403
C9–H20 1.088 1.088 0.076
C10–H21 1.087 1.087 0.032
C10–H22 1.092 1.092 0.034
O13–H23 0.965 0.965 0.004